## Acidities (computed, isolated molecules, 298.15 K, from a machine-learned potential, ±0.6 kcal/mol)

### CN1CC(S)(NC(=O)c2cnns2)CC1CCO

{"ion_formed": "CN1CC(S)([N-]C(=O)c2cnns2)CC1CCO", "atom": "N", "deprotonation_enthalpy_kcal_per_mol": 328.3}
{"ion_formed": "CN1CC([S-])(NC(=O)c2cnns2)CC1CCO", "atom": "S", "deprotonation_enthalpy_kcal_per_mol": 330.2}

### COC1OCNC1[Si](C)(C)C

{"ion_formed": "COC1OC[N-]C1[Si](C)(C)C", "atom": "N", "deprotonation_enthalpy_kcal_per_mol": 376.5}